## Calculated enthalpies of homolysis (isolated molecules, 298.15 K, some bonds left out, ±0.6 kcal/mol)

### NCOC(=O)C1(N)C(Cl)NCCC1NC(=O)CO

bond,radicals formed,enthalpy of homolysis (kcal/mol)
C-N,amino radical ([NH2]) + [CH2]OC(=O)C1(N)C(Cl)NCCC1NC(=O)CO,93.0
C-O,NC[O] + NC1([C]=O)C(Cl)NCCC1NC(=O)CO,100.1
C-Cl,NCOC(=O)C1(N)[CH]NCCC1NC(=O)CO + chlorine atom ([Cl]),82.4
C-N,NCOC(=O)C1(N)[CH]CCNC1Cl + [NH]C(=O)CO,100.8
C-N,[NH]C1CCNC(Cl)C1(N)C(=O)OCN + O=[C]CO,102.8
C-C,NCOC(=O)C1(N)C(Cl)NCCC1N[C]=O + [CH2]O,88.1
C-O,[CH2]C(=O)NC1CCNC(Cl)C1(N)C(=O)OCN + hydroxyl radical ([OH]),94.0
N-H,[NH]COC(=O)C1(N)C(Cl)NCCC1NC(=O)CO + hydrogen atom ([H]),104.3
C-H,N[CH]OC(=O)C1(N)C(Cl)NCCC1NC(=O)CO + hydrogen atom ([H]),101.1
N-H,[NH]C1(C(=O)OCN)C(Cl)NCCC1NC(=O)CO + hydrogen atom ([H]),103.7
C-H,NCOC(=O)C1(N)[C](Cl)NCCC1NC(=O)CO + hydrogen atom ([H]),95.4
N-H,NCOC(=O)C1(N)C(Cl)[N]CCC1NC(=O)CO + hydrogen atom ([H]),102.1
C-H,NCOC(=O)C1(N)C(Cl)N[CH]CC1NC(=O)CO + hydrogen atom ([H]),96.8
C-H,NCOC(=O)C1(N)C(Cl)NC[CH]C1NC(=O)CO + hydrogen atom ([H]),102.6
C-H,NCOC(=O)C1(N)[C](NC(=O)CO)CCNC1Cl + hydrogen atom ([H]),101.9
N-H,NCOC(=O)C1(N)C([N]C(=O)CO)CCNC1Cl + hydrogen atom ([H]),110.6
C-H,NCOC(=O)C1(N)C(Cl)NCCC1NC(=O)[CH]O + hydrogen atom ([H]),87.7
O-H,NCOC(=O)C1(N)C(Cl)NCCC1NC(=O)C[O] + hydrogen atom ([H]),110.2

### O=C1C=CC(=O)C(Cc2ccccc2)=C1

bond,radicals formed,enthalpy of homolysis (kcal/mol)
C-C,O=C1[C]=CC(=O)C=C1 + benzyl radical ([CH2]c1ccccc1),93.7
C-C,[CH2]C1=CC(=O)C=CC1=O + phenyl radical ([c]1ccccc1),88.1
C-H,O=C1[C]=CC(=O)C(Cc2ccccc2)=C1 + hydrogen atom ([H]),113.0
C-H,O=C1C=[C]C(=O)C(Cc2ccccc2)=C1 + hydrogen atom ([H]),112.8
C-H,O=C1C=CC(=O)C([CH]c2ccccc2)=C1 + hydrogen atom ([H]),80.7
C-H,O=C1C=CC(=O)C(Cc2[c]cccc2)=C1 + hydrogen atom ([H]),112.8
C-H,O=C1C=CC(=O)C(Cc2c[c]ccc2)=C1 + hydrogen atom ([H]),112.8
C-H,O=C1C=CC(=O)C(Cc2cc[c]cc2)=C1 + hydrogen atom ([H]),113.1
C-H,O=C1[C]=C(Cc2ccccc2)C(=O)C=C1 + hydrogen atom ([H]),113.3

### C=CCN1C=CC=CC1

bond,radicals formed,enthalpy of homolysis (kcal/mol)
C-C,vinyl radical ([CH]=C) + [CH2]N1C=CC=CC1,89.8
C-N,allyl radical ([CH2]C=C) + C1=CC[N]C=C1,46.5
C-H,[CH]=CCN1C=CC=CC1 + hydrogen atom ([H]),111.2
C-H,C=[C]CN1C=CC=CC1 + hydrogen atom ([H]),107.6
C-H,C=C[CH]N1C=CC=CC1 + hydrogen atom ([H]),80.5
C-H,C=CCN1[C]=CC=CC1 + hydrogen atom ([H]),107.6
C-H,C=CCN1C=[C]C=CC1 + hydrogen atom ([H]),115.7
C-H,C=CCN1C=C[C]=CC1 + hydrogen atom ([H]),111.1
C-H,C=CCN1C=CC=[C]C1 + hydrogen atom ([H]),112.0
C-H,C=CCN1[CH]C=CC=C1 + hydrogen atom ([H]),67.5

### Fc1ccc2cccc(S)c2c1

bond,radicals formed,enthalpy of homolysis (kcal/mol)
C-F,fluorine atom ([F]) + Sc1cccc2cc[c]cc12,126.4
C-S,Fc1ccc2ccc[c]c2c1 + sulfanyl radical ([SH]),87.9
C-H,Fc1[c]cc2cccc(S)c2c1 + hydrogen atom ([H]),115.3
C-H,Fc1c[c]c2cccc(S)c2c1 + hydrogen atom ([H]),113.5
C-H,Fc1ccc2[c]ccc(S)c2c1 + hydrogen atom ([H]),113.4
C-H,Fc1ccc2c[c]cc(S)c2c1 + hydrogen atom ([H]),113.1
C-H,Fc1ccc2cc[c]c(S)c2c1 + hydrogen atom ([H]),113.4
S-H,Fc1ccc2cccc([S])c2c1 + hydrogen atom ([H]),78.4
C-H,Fc1[c]c2c(S)cccc2cc1 + hydrogen atom ([H]),114.6